Distorted molecules: calculated positions (Å) and forces (eV/Å, ±0.009); atoms in the order of the SMILES, hydrogens last

**C/C(=C/CN)Oc1ccccc1**

Energy above the relaxed shape: 0.422 eV

atom x y z Fx Fy Fz
C1 1.434 -2.052 -0.632 0.244 -1.347 -1.722
C2 0.587 -0.982 -1.165 -0.813 1.707 -1.137
C3 0.852 -0.158 -2.222 -1.607 -1.079 2.518
C4 -0.047 0.931 -2.684 -0.120 0.225 -1.365
N5 0.673 2.208 -2.710 0.701 -0.754 0.203
O6 -0.666 -0.883 -0.527 0.417 -0.382 -1.461
C7 -0.693 -0.412 0.725 -0.928 -0.486 1.360
C8 0.317 0.332 1.275 0.434 1.155 2.462
C9 0.232 0.812 2.634 -3.116 -2.495 -2.243
C10 -0.946 0.489 3.356 1.476 1.350 0.237
C11 -1.989 -0.213 2.786 0.433 -1.061 -0.985
C12 -1.830 -0.751 1.488 -0.308 1.048 0.519
H13 0.922 -3.033 -0.733 0.269 0.548 -0.019
H14 1.643 -1.930 0.387 0.355 0.296 1.479
H15 2.372 -2.090 -1.206 -0.284 -0.055 0.315
H16 1.769 -0.314 -2.687 1.397 -0.056 -0.929
H17 -0.957 0.982 -2.105 -0.248 -0.243 0.286
H18 -0.341 0.715 -3.736 0.095 0.100 0.568
H19 0.138 2.951 -3.097 -0.564 0.389 -0.321
H20 0.885 2.456 -1.762 0.174 0.263 0.367
H21 1.199 0.564 0.731 0.494 0.121 -0.557
H22 0.985 1.382 3.045 1.485 1.037 0.800
H23 -1.030 0.886 4.366 -0.109 -0.199 -0.155
H24 -2.859 -0.439 3.391 -0.038 0.007 -0.255
H25 -2.635 -1.300 1.016 0.162 -0.088 0.035

**Cc1ccc([C@@H](C=O)Cc2ccco2)cc1**

Energy above the relaxed shape: 6.126 eV

atom x y z Fx Fy Fz
C1 -4.031 -1.157 0.774 -1.035 6.572 -0.131
C2 -2.670 -0.597 0.864 -0.323 3.785 -3.898
C3 -1.668 -1.186 1.448 0.805 -6.806 4.878
C4 -0.353 -0.948 1.622 3.938 5.405 -1.722
C5 0.060 0.306 1.041 -0.601 -1.526 -1.215
C6 1.604 0.779 1.017 -3.931 -3.638 -1.578
C7 1.927 0.752 2.384 4.234 -0.491 5.395
O8 2.899 0.105 2.820 -1.416 0.287 -0.739
C9 2.367 -0.091 -0.007 2.778 3.568 -1.034
C10 1.884 0.145 -1.411 3.277 3.585 8.720
C11 1.477 -0.666 -2.219 -5.340 -12.304 -6.069
C12 1.107 -0.087 -3.428 -1.297 3.119 -2.697
C13 1.416 1.268 -3.141 -0.402 -2.682 -1.077
O14 1.942 1.365 -1.882 -0.197 2.073 -1.435
C15 -0.967 0.913 0.241 5.411 5.579 -0.936
C16 -2.245 0.606 0.137 3.144 -7.693 5.665
H17 -4.007 -2.028 1.219 -0.494 -4.687 1.874
H18 -4.435 -1.107 -0.241 0.021 -0.291 0.360
H19 -4.619 -0.399 1.461 0.369 -1.665 -1.392
H20 -1.846 -2.113 2.067 -0.831 0.475 -0.914
H21 0.513 -1.413 2.094 -1.161 -1.015 0.423
H22 1.543 1.757 0.790 -0.010 3.470 -1.473
H23 1.504 1.415 3.242 -0.449 -0.641 -2.052
H24 3.512 0.343 -0.174 -2.461 -1.438 1.309
H25 2.331 -1.126 0.215 0.253 -0.830 0.344
H26 1.155 -1.832 -2.122 1.356 3.002 0.498
H27 0.498 -0.529 -4.391 2.033 1.257 2.806
H28 1.520 2.081 -3.783 -0.086 1.362 -0.521
H29 -0.573 2.006 -0.312 -1.235 -3.196 1.424
H30 -2.887 1.103 -0.284 -6.356 5.363 -4.814

**O=C1OC[C@@H](O)[C@H]1[SiH3]**

Energy above the relaxed shape: 1.166 eV

atom x y z Fx Fy Fz
O1 -0.695 1.161 -2.300 -0.806 0.775 -1.337
C2 -0.085 0.550 -1.520 2.095 -1.916 3.504
O3 1.324 0.607 -1.394 -2.652 3.290 -4.625
C4 1.856 -0.156 -0.509 0.811 -5.420 4.721
C5 0.723 -0.502 0.622 -0.889 3.166 -4.182
O6 0.572 0.586 1.518 2.349 -1.128 1.906
C7 -0.519 -0.381 -0.326 0.862 1.687 -0.019
Si8 -2.090 0.220 0.460 0.489 1.215 2.159
H9 2.201 -1.217 -0.849 -0.349 1.722 -0.031
H10 2.674 0.343 -0.030 0.622 0.187 0.257
H11 0.786 -1.478 0.970 0.378 -1.468 1.361
H12 1.360 0.507 2.153 -1.844 0.485 -1.232
H13 -0.788 -1.296 -0.751 -0.160 -1.763 -0.778
H14 -2.225 -0.492 1.802 -0.111 0.155 -0.835
H15 -1.973 1.694 0.829 -0.180 -0.780 -0.404
H16 -3.202 -0.011 -0.412 -0.615 -0.205 -0.464

**CC(=O)C[C@@H]1NC(=O)[C@@H]1[Si](C)(C)C**

Energy above the relaxed shape: 8.457 eV

atom x y z Fx Fy Fz
C1 -2.999 2.480 -1.528 0.191 -1.015 7.025
C2 -2.181 1.279 -1.805 1.769 4.379 0.735
O3 -2.415 0.861 -2.856 -1.061 -4.619 -5.683
C4 -0.902 1.028 -1.144 -1.942 1.779 6.545
C5 0.009 0.021 -1.563 0.953 -3.145 -3.230
N6 -0.513 -1.313 -1.649 -6.287 -3.094 -4.582
C7 0.383 -2.048 -1.025 -0.420 -4.034 1.238
O8 0.469 -3.361 -0.943 0.241 5.888 -0.048
C9 0.988 -0.626 -0.576 4.341 -1.905 -1.322
Si10 1.221 -0.459 1.353 4.126 -1.956 -6.168
C11 2.607 -1.773 1.548 1.532 4.971 2.482
C12 1.745 1.178 1.544 -7.248 2.727 -1.914
C13 -0.234 -1.003 1.958 -6.009 1.979 -6.488
H14 -3.919 2.364 -2.039 -0.392 1.072 -1.014
H15 -3.320 2.331 -0.348 0.421 0.585 -2.384
H16 -2.283 3.300 -1.384 -0.950 0.446 -1.033
H17 -1.475 0.772 -0.031 1.983 -0.076 -2.253
H18 -0.319 1.912 -0.742 -0.962 -0.374 -1.006
H19 0.297 0.050 -2.713 0.426 1.524 2.315
H20 -1.265 -1.689 -2.491 2.647 1.237 3.059
H21 1.960 -0.835 -1.263 -1.138 1.211 2.099
H22 3.605 -1.447 1.109 -1.387 -0.358 0.413
H23 2.324 -2.679 1.210 -0.933 -3.065 -0.899
H24 2.733 -1.698 2.674 0.220 -0.865 -1.008
H25 0.703 2.079 1.417 2.860 -2.842 -0.103
H26 2.473 1.537 1.010 3.989 1.775 -2.881
H27 1.834 1.335 2.482 1.477 1.423 6.667
H28 -0.454 -1.968 1.660 -0.334 -2.017 -1.151
H29 -1.222 -0.371 1.753 2.188 -1.091 -0.148
H30 -0.296 -1.053 2.861 -0.299 -0.538 10.735